Calculated bond strengths (isolated molecules, 298.15 K, ±2 kJ/mol)

COCCc1cccc(-c2ccccc2)c1:

bond	radicals formed	bond dissociation enthalpy (kJ/mol)
C-C	[CH2]OC + [CH2]c1cccc(-c2ccccc2)c1	314
C-O	[CH3] + [O]CCc1cccc(-c2ccccc2)c1	351
C-O	C[O] + [CH2]Cc1cccc(-c2ccccc2)c1	362
C-H	COC[CH]c1cccc(-c2ccccc2)c1 + [H]	374
C-H	CO[CH]Cc1cccc(-c2ccccc2)c1 + [H]	398
C-H	[CH2]OCCc1cccc(-c2ccccc2)c1 + [H]	403
C-C	[CH2]COC + [c]1cccc(-c2ccccc2)c1	434
C-H	COCCc1[c]c(-c2ccccc2)ccc1 + [H]	471
C-H	COCCc1cccc(-c2[c]cccc2)c1 + [H]	471
C-H	COCCc1c[c]cc(-c2ccccc2)c1 + [H]	471
C-H	COCCc1cccc(-c2c[c]ccc2)c1 + [H]	471
C-H	COCCc1cc[c]c(-c2ccccc2)c1 + [H]	472
C-H	COCCc1cccc(-c2cc[c]cc2)c1 + [H]	473
C-H	COCCc1[c]ccc(-c2ccccc2)c1 + [H]	473
C-C	COCCc1c[c]ccc1 + [c]1ccccc1	494

COCCc1cccc(C(=O)O)c1:

bond	radicals formed	bond dissociation enthalpy (kJ/mol)
C-C	[CH2]OC + [CH2]c1cccc(C(=O)O)c1	315
C-O	[CH3] + [O]CCc1cccc(C(=O)O)c1	351
C-O	C[O] + [CH2]Cc1cccc(C(=O)O)c1	362
C-H	COC[CH]c1cccc(C(=O)O)c1 + [H]	377
C-H	CO[CH]Cc1cccc(C(=O)O)c1 + [H]	398
C-H	[CH2]OCCc1cccc(C(=O)O)c1 + [H]	404
C-C	[CH2]COC + O=C(O)c1c[c]ccc1	436
C-C	COCCc1c[c]ccc1 + O=[C]O	448
O-H	COCCc1cccc(C([O])=O)c1 + [H]	457
C-O	COCCc1cccc([C]=O)c1 + [OH]	458
C-H	COCCc1[c]ccc(C(=O)O)c1 + [H]	472
C-H	COCCc1c[c]cc(C(=O)O)c1 + [H]	472
C-H	COCCc1[c]c(C(=O)O)ccc1 + [H]	475
C-H	COCCc1cc[c]c(C(=O)O)c1 + [H]	477

COCCc1cccc(CO)c1:

bond	radicals formed	bond dissociation enthalpy (kJ/mol)
C-C	[CH2]OC + [CH2]c1cccc(CO)c1	313
C-O	[CH2]c1cccc(CCOC)c1 + [OH]	340
C-H	COCCc1cccc([CH]O)c1 + [H]	350
C-O	[CH3] + [O]CCc1cccc(CO)c1	350
C-O	C[O] + [CH2]Cc1cccc(CO)c1	361
C-H	COC[CH]c1cccc(CO)c1 + [H]	376
C-H	CO[CH]Cc1cccc(CO)c1 + [H]	398
C-H	[CH2]OCCc1cccc(CO)c1 + [H]	403
C-C	COCCc1c[c]ccc1 + [CH2]O	414
C-C	[CH2]COC + OCc1c[c]ccc1	433
O-H	COCCc1cccc(C[O])c1 + [H]	440
C-H	COCCc1c[c]cc(CO)c1 + [H]	471
C-H	COCCc1[c]ccc(CO)c1 + [H]	471
C-H	COCCc1[c]c(CO)ccc1 + [H]	471
C-H	COCCc1cc[c]c(CO)c1 + [H]	475

COCCc1cccc(O)c1:

bond	radicals formed	bond dissociation enthalpy (kJ/mol)
C-C	[CH2]OC + [CH2]c1cccc(O)c1	313
C-O	[CH3] + [O]CCc1cccc(O)c1	351
C-O	C[O] + [CH2]Cc1cccc(O)c1	361
O-H	COCCc1cccc([O])c1 + [H]	364
C-H	COC[CH]c1cccc(O)c1 + [H]	376
C-H	CO[CH]Cc1cccc(O)c1 + [H]	398
C-H	[CH2]OCCc1cccc(O)c1 + [H]	403
C-C	[CH2]COC + Oc1c[c]ccc1	434
C-O	COCCc1c[c]ccc1 + [OH]	466
C-H	COCCc1c[c]cc(O)c1 + [H]	471
C-H	COCCc1[c]c(O)ccc1 + [H]	474
C-H	COCCc1[c]ccc(O)c1 + [H]	475
C-H	COCCc1cc[c]c(O)c1 + [H]	475